**Calculated conformers (gas phase, atoms numbered as in the SMILES, hydrogens last, from a machine-learned potential, ±0.1 kcal/mol)**

C[S@](=O)CSCc1ccc(C#N)cc1

| conformer | shape | energy above the lowest (kcal/mol) |
| --- | --- | --- |
| 1 | C1-S2-C4-S5 59°; S2-C4-S5-C6 73°; C4-S5-C6-C7 53°; S5-C6-C7-C8 -107° | 0.00 |
| 2 | C1-S2-C4-S5 178°; S2-C4-S5-C6 -76°; C4-S5-C6-C7 -57°; S5-C6-C7-C8 -72° | 0.56 |
| 3 | C1-S2-C4-S5 63°; S2-C4-S5-C6 79°; C4-S5-C6-C7 -144°; S5-C6-C7-C8 83° | 1.87 |
| 4 | C1-S2-C4-S5 -75°; S2-C4-S5-C6 -71°; C4-S5-C6-C7 -59°; S5-C6-C7-C8 107° | 2.10 |
| 5 | C1-S2-C4-S5 -70°; S2-C4-S5-C6 -87°; C4-S5-C6-C7 60°; S5-C6-C7-C8 -106° | 2.81 |

C[S@](=O)CSCc1ccc(Cl)cc1

| conformer | shape | energy above the lowest (kcal/mol) |
| --- | --- | --- |
| 1 | C1-S2-C4-S5 58°; S2-C4-S5-C6 74°; C4-S5-C6-C7 53°; S5-C6-C7-C8 -108° | 0.00 |
| 2 | C1-S2-C4-S5 178°; S2-C4-S5-C6 -76°; C4-S5-C6-C7 -56°; S5-C6-C7-C8 -72° | 0.61 |
| 3 | C1-S2-C4-S5 -75°; S2-C4-S5-C6 -70°; C4-S5-C6-C7 -54°; S5-C6-C7-C8 107° | 1.68 |
| 4 | C1-S2-C4-S5 -74°; S2-C4-S5-C6 -72°; C4-S5-C6-C7 -59°; S5-C6-C7-C8 107° | 1.70 |
| 5 | C1-S2-C4-S5 63°; S2-C4-S5-C6 80°; C4-S5-C6-C7 -148°; S5-C6-C7-C8 -94° | 2.08 |

CSCB(O)O

| conformer | shape | energy above the lowest (kcal/mol) |
| --- | --- | --- |
| 1 | C1-S2-C3-B4 71°; S2-C3-B4-O5 20°; C3-B4-O5-H12 -2°; C3-B4-O6-H13 -177° | 0.00 |
| 2 | C1-S2-C3-B4 -70°; S2-C3-B4-O5 161°; C3-B4-O5-H12 -2°; C3-B4-O6-H13 2° | 2.29 |
| 3 | C1-S2-C3-B4 -160°; S2-C3-B4-O5 -153°; C3-B4-O5-H12 3°; C3-B4-O6-H13 -3° | 3.33 |
| 4 | C1-S2-C3-B4 78°; S2-C3-B4-O5 -82°; C3-B4-O5-H12 177°; C3-B4-O6-H13 -175° | 5.55 |
| 5 | C1-S2-C3-B4 -175°; S2-C3-B4-O5 -63°; C3-B4-O5-H12 179°; C3-B4-O6-H13 -179° | 6.34 |

CSCF

| conformer | shape | energy above the lowest (kcal/mol) |
| --- | --- | --- |
| 1 | C1-S2-C3-F4 71° | 0.00 |
| 2 | C1-S2-C3-F4 180° | 4.32 |

CSCS(C)(=O)=O

| conformer | shape | energy above the lowest (kcal/mol) |
| --- | --- | --- |
| 1 | C1-S2-C3-S4 -78°; S2-C3-S4-C5 -61° | 0.00 |
| 2 | C1-S2-C3-S4 -82°; S2-C3-S4-C5 178° | 2.44 |
| 3 | C1-S2-C3-S4 100°; S2-C3-S4-C5 -55° | 3.02 |
| 4 | C1-S2-C3-S4 -154°; S2-C3-S4-C5 66° | 3.71 |
| 5 | C1-S2-C3-S4 -64°; S2-C3-S4-C5 97° | 4.81 |

CSCSCB(O)O

| conformer | shape | energy above the lowest (kcal/mol) |
| --- | --- | --- |
| 1 | C1-S2-C3-S4 -72°; S2-C3-S4-C5 175°; C3-S4-C5-B6 71°; S4-C5-B6-O7 -162°; C5-B6-O7-H16 -178° | 0.00 |
| 2 | C1-S2-C3-S4 -167°; S2-C3-S4-C5 73°; C3-S4-C5-B6 73°; S4-C5-B6-O7 15°; C5-B6-O7-H16 0° | 0.29 |
| 3 | C1-S2-C3-S4 168°; S2-C3-S4-C5 -65°; C3-S4-C5-B6 84°; S4-C5-B6-O7 -161°; C5-B6-O7-H16 -177° | 0.41 |
| 4 | C1-S2-C3-S4 171°; S2-C3-S4-C5 -71°; C3-S4-C5-B6 177°; S4-C5-B6-O7 -168°; C5-B6-O7-H16 2° | 3.42 |